Enthalpies of homolysis of CSC1CCCC1C, calculated (isolated molecules, 298.15 K, from a machine-learned potential, ±1.9 kJ/mol):

{"bond": "C-H", "radicals_formed": "[CH2]C1CCCC1SC + [H]", "enthalpy_of_homolysis_kj_per_mol": 426.3}
{"bond": "C-H", "radicals_formed": "CSC1CC[CH]C1C + [H]", "enthalpy_of_homolysis_kj_per_mol": 408.5}
{"bond": "C-H", "radicals_formed": "CSC1C[CH]CC1C + [H]", "enthalpy_of_homolysis_kj_per_mol": 404.5}
{"bond": "C-H", "radicals_formed": "CSC1[CH]CCC1C + [H]", "enthalpy_of_homolysis_kj_per_mol": 400.3}
{"bond": "C-H", "radicals_formed": "CSC1CCC[C]1C + [H]", "enthalpy_of_homolysis_kj_per_mol": 391.1}
{"bond": "C-H", "radicals_formed": "[CH2]SC1CCCC1C + [H]", "enthalpy_of_homolysis_kj_per_mol": 390.4}
{"bond": "C-H", "radicals_formed": "CS[C]1CCCC1C + [H]", "enthalpy_of_homolysis_kj_per_mol": 378.8}
{"bond": "C-C", "radicals_formed": "CSC1[CH]CCC1 + [CH3]", "enthalpy_of_homolysis_kj_per_mol": 361.3}
{"bond": "C-S", "radicals_formed": "[CH3] + CC1CCCC1[S]", "enthalpy_of_homolysis_kj_per_mol": 306.7}
{"bond": "C-S", "radicals_formed": "C[S] + CC1[CH]CCC1", "enthalpy_of_homolysis_kj_per_mol": 294.8}